Proton affinities of COOC(=O)C[N+](=O)[O-], calculated (gas phase, 298.15 K, ±2 kJ/mol):

ion formed: atom; proton affinity (kJ/mol)
COOC(=[OH+])C[N+](=O)[O-]: O; 788.8